A relaxed molecule, calculated positions (Å). Atoms in the order of the SMILES, hydrogens last

# CC(=O)O/N=C\c1ccccc1

Double bonds: C2=O3, N5=C6
Aromatic bonds: C7:C8, C7:C12, C8:C9, C9:C10, C10:C11, C11:C12

C1: at (2.228, 1.094, -3.217)
C2: at (1.248, 1.745, -2.292)
O3: at (0.908, 2.892, -2.332)
O4: at (0.685, 0.973, -1.304)
N5: at (1.120, -0.364, -1.318)
C6: at (0.594, -1.052, -0.374)
C7: at (-0.347, -0.740, 0.706)
C8: at (-0.711, -1.826, 1.514)
C9: at (-1.585, -1.666, 2.579)
C10: at (-2.110, -0.409, 2.857)
C11: at (-1.756, 0.677, 2.064)
C12: at (-0.883, 0.524, 0.994)
H13: at (2.557, 1.847, -3.925)
H14: at (1.767, 0.255, -3.731)
H15: at (3.072, 0.700, -2.656)
H16: at (0.937, -2.080, -0.408)
H17: at (-0.300, -2.804, 1.300)
H18: at (-1.853, -2.517, 3.189)
H19: at (-2.789, -0.276, 3.687)
H20: at (-2.161, 1.655, 2.277)
H21: at (-0.621, 1.375, 0.391)